## Heats of reaction, calculated (isolated molecules, 298.15 K, ±0.6 kcal/mol)

reaction,ΔH (kcal/mol),ΔG (kcal/mol),log10 K
NNC1CNC(N)N1 + ClCl (chlorine) ⇌ NNC1NC(N)NC1Cl + Cl (hydrogen chloride),-31.1,-31.5,23.1